**Enthalpies of isomers (calculated, gas phase, 298.15 K)**

C10H21NO3Si (±0.2 kcal/mol):

| isomer | relative enthalpy (kcal/mol) |
| --- | --- |
| C[Si](C)(CCO)[C@H]1C[C@@H](C(=O)O)C[C@H]1N | 0.0 |
| C[Si](C)(CCO)[C@H]1C[C@H](C(=O)O)C[C@H]1N | 0.1 |
| C[Si](C)(CCO)[C@H]1C[C@@H](C(=O)O)C[C@@H]1N | 1.1 |
| C[Si](C)(CCO)[C@H]1C[C@H](C(=O)O)C[C@@H]1N | 1.7 |

C10H7NO3 (±0.2 kcal/mol):

| isomer | relative enthalpy (kcal/mol) |
| --- | --- |
| O=C=C/C=C/c1ccc([N+](=O)[O-])cc1 | 0.0 |
| O=C=C/C=C\c1ccc([N+](=O)[O-])cc1 | 1.6 |

C8H8N4O (±0.2 kcal/mol):

| isomer | relative enthalpy (kcal/mol) |
| --- | --- |
| Cc1ccc2nn(/C=N\O)nc2c1 | 0.0 |
| Cc1ccc2nn(/C=N/O)nc2c1 | 1.6 |

C9H8ClNO3 (±0.6 kcal/mol):

| isomer | relative enthalpy (kcal/mol) |
| --- | --- |
| O=N[C@H](CC(=O)O)c1ccc(Cl)cc1 | 0.0 |
| O=C[C@H](Cl)Cc1ccc([N+](=O)[O-])cc1 | 29.2 |
| O=C[C@H](CCl)c1ccc([N+](=O)[O-])cc1 | 29.6 |

C11H19NS (±0.2 kcal/mol):

| isomer | relative enthalpy (kcal/mol) |
| --- | --- |
| C1CC[C@H]2CC[C@@H]3NCS[C@]23CC1 | 0.0 |
| C1CC[C@H]2CC[C@H]3NCS[C@@]23CC1 | 0.2 |
| C1CC[C@H]2CC[C@H]3NCS[C@]23CC1 | 11.4 |
| C1CC[C@H]2CC[C@@H]3NCS[C@@]23CC1 | 20.7 |

C12H14O4 (±0.3 kcal/mol):

| isomer | relative enthalpy (kcal/mol) |
| --- | --- |
| COc1ccc(/C=C/[C@H](O)OC(C)=O)cc1 | 0.0 |
| COc1ccc(/C=C\[C@H](O)OC(C)=O)cc1 | 1.7 |

C13H23F3N2O4S (±0.3 kcal/mol):

| isomer | relative enthalpy (kcal/mol) |
| --- | --- |
| CO[C@]1(/C(=N/OC(C)(C)C)C(F)(F)F)O[C@@H](N(C)C)C[C@H](O)S1 | 0.0 |
| CO[C@]1(/C(=N/OC(C)(C)C)C(F)(F)F)O[C@@H](N(C)C)C[C@@H](O)S1 | 1.8 |
| CO[C@]1(/C(=N/OC(C)(C)C)C(F)(F)F)O[C@H](N(C)C)C[C@H](O)S1 | 3.4 |

C13H25FN2S (±0.3 kcal/mol):

| isomer | relative enthalpy (kcal/mol) |
| --- | --- |
| CS[C@H]1[C@H](F)[C@@H](N(C)C)[C@@H]1NCC1CCCC1 | 0.0 |
| CS[C@H]1[C@@H](F)[C@H](N(C)C)[C@H]1NCC1CCCC1 | 0.1 |
| CS[C@H]1[C@H](F)[C@@H](N(C)C)[C@H]1NCC1CCCC1 | 1.2 |
| CS[C@H]1[C@H](F)[C@H](N(C)C)[C@H]1NCC1CCCC1 | 3.4 |